Deprotonation enthalpies, computed (isolated molecules, 298.15 K, from a machine-learned potential, ±0.5 kcal/mol)

CCNC(=O)CC1CC1:

| ion formed | atom | deprotonation enthalpy (kcal/mol) |
| --- | --- | --- |
| CC[N-]C(=O)CC1CC1 | N | 359.8 |
| CCNC(=O)[CH-]C1CC1 | C | 374.7 |

CCNC(=O)CCO:

| ion formed | atom | deprotonation enthalpy (kcal/mol) |
| --- | --- | --- |
| CC[N-]C(=O)CCO | N | 351.2 |
| CCNC(=O)[CH-]CO | C | 369.6 |

CCNC(=O)CN=[N+]=[N-]:

| ion formed | atom | deprotonation enthalpy (kcal/mol) |
| --- | --- | --- |
| CC[N-]C(=O)CN=[N+]=[N-] | N | 351.2 |
| CCNC(=O)[CH-]N=[N+]=[N-] | C | 362.5 |

CCNC(=O)CO:

| ion formed | atom | deprotonation enthalpy (kcal/mol) |
| --- | --- | --- |
| CC[N-]C(=O)CO | N | 351.2 |
| CCNC(=O)C[O-] | O | 360.5 |
| CCNC(=O)[CH-]O | C | 375.8 |

CCNC(=O)CSC:

| ion formed | atom | deprotonation enthalpy (kcal/mol) |
| --- | --- | --- |
| CC[N-]C(=O)CSC | N | 357.1 |
| CCNC(=O)[CH-]SC | C | 363.2 |

CCNC(=O)C[N+](=O)[O-]:

| ion formed | atom | deprotonation enthalpy (kcal/mol) |
| --- | --- | --- |
| CCNC(=O)[CH-][N+](=O)[O-] | C | 332.5 |
| CC[N-]C(=O)C[N+](=O)[O-] | N | 346.2 |